## Vibrations of C[Si](C)(C)[C@H]1CCC[C@@H](C(=O)Cc2nncs2)[C@@]1(CO)[Si](C)(C)C, C17H32N2O2SSi2, computed (isolated molecules, harmonic)

Vibrational wavenumbers, cm⁻¹: 21, 27, 37, 50, 58, 81, 94, 105, 121, 131, 137, 152, 160, 170, 174, 179, 187, 190, 197, 207, 212, 218, 227, 232, 238, 240, 247, 255, 261, 276, 292, 308, 313, 323, 350, 364, 395, 439, 470, 487, 507, 525, 555, 564, 586, 623, 626, 637, 657, 663, 680, 686, 690, 692, 694, 695, 714, 762, 764, 770, 774, 775, 816, 820, 830, 844, 855, 856, 858, 861, 866, 875, 896, 911, 915, 927, 947, 979, 1011, 1047, 1052, 1068, 1079, 1110, 1115, 1131, 1144, 1171, 1202, 1225, 1255, 1258, 1274, 1282, 1284, 1287, 1289, 1290, 1294, 1294, 1300, 1304, 1313, 1342, 1349, 1377, 1392, 1402, 1414, 1426, 1447, 1457, 1458, 1460, 1463, 1467, 1469, 1470, 1473, 1475, 1477, 1480, 1483, 1486, 1492, 1496, 1498, 1511, 1513, 1727, 2950, 2981, 3020, 3024, 3026, 3026, 3026, 3027, 3031, 3032, 3036, 3048, 3072, 3083, 3083, 3096, 3100, 3101, 3101, 3105, 3106, 3107, 3116, 3120, 3120, 3122, 3131, 3138, 3158, 3160, 3243, 3775
Zero-point energy: 1233 kJ/mol
Entropy at 298.15 K (vibrations below 60 cm^-1 counted as 60): 767.4 J/(mol K)
Rotational constants (GHz): 0.361, 0.112, 0.108